Calculated bond strengths (gas phase, 298.15 K, some bonds left out, from a machine-learned potential, ±0.02 eV):

**CS(=O)(=O)C1C=COC=C1**

bond: radicals formed, bond dissociation enthalpy (eV)
- C-S: C[S](=O)=O + [CH]1C=COC=C1, 2.113
- C-H: CS(=O)(=O)[C]1C=COC=C1 + [H] (hydrogen atom), 3.285
- C-H: [CH2]S(=O)(=O)C1C=COC=C1 + [H] (hydrogen atom), 4.540
- C-H: CS(=O)(=O)C1C=[C]OC=C1 + [H] (hydrogen atom), 4.956
- C-H: CS(=O)(=O)C1[C]=COC=C1 + [H] (hydrogen atom), 5.012

**CS(=O)C1C=COC=C1**

- C-S: C[S]=O + [CH]1C=COC=C1, 1.333
- C-S: [CH3] (methyl radical) + O=[S]C1C=COC=C1, 2.415
- C-H: CS(=O)[C]1C=COC=C1 + [H] (hydrogen atom), 3.321
- C-H: [CH2]S(=O)C1C=COC=C1 + [H] (hydrogen atom), 4.389
- C-H: CS(=O)C1C=[C]OC=C1 + [H] (hydrogen atom), 4.941
- C-H: CS(=O)C1[C]=COC=C1 + [H] (hydrogen atom), 4.960

**CSC1C=COC=C1**

- C-S: C[S] + [CH]1C=COC=C1, 2.180
- C-H: CS[C]1C=COC=C1 + [H] (hydrogen atom), 3.301
- C-S: [CH3] (methyl radical) + [S]C1C=COC=C1, 3.302
- C-H: [CH2]SC1C=COC=C1 + [H] (hydrogen atom), 4.099
- C-H: CSC1C=[C]OC=C1 + [H] (hydrogen atom), 4.925
- C-H: CSC1[C]=COC=C1 + [H] (hydrogen atom), 4.964